## Calculated tautomers (gas phase, 298.15 K, machine-learned potential, ±0.5 kcal/mol)

{"tautomer_a": "COC(O)=CN(C)C(O)C=N", "tautomer_b": "COC(=O)CN(C)C(=O)CN", "delta_h_a_to_b_kcal_per_mol": -45.4, "delta_g_a_to_b_kcal_per_mol": -46.4}
{"tautomer_a": "COC(O)=CN(C)C(O)=CN", "tautomer_b": "COC(=O)CN(C)C(=O)CN", "delta_h_a_to_b_kcal_per_mol": -45.5, "delta_g_a_to_b_kcal_per_mol": -46.3}
{"tautomer_a": "COC(=O)CN(C)C(O)=CN", "tautomer_b": "COC(=O)CN(C)C(=O)CN", "delta_h_a_to_b_kcal_per_mol": -21.8, "delta_g_a_to_b_kcal_per_mol": -23.1}
{"tautomer_a": "COC(O)=CN(C)C(=O)CN", "tautomer_b": "COC(=O)CN(C)C(=O)CN", "delta_h_a_to_b_kcal_per_mol": -22.3, "delta_g_a_to_b_kcal_per_mol": -22.6}
{"tautomer_a": "C=C(O)OCC(=N)OC", "tautomer_b": "COC(=N)COC(C)=O", "delta_h_a_to_b_kcal_per_mol": -26.1, "delta_g_a_to_b_kcal_per_mol": -27.0}